Enthalpies of isomers (computed, gas phase, 298.15 K)

C8H15NS (±0.2 kcal/mol)

{"isomer": "C1CN[C@@H]2CSCC[C@H]2C1", "relative_enthalpy_kcal_per_mol": 0.0}
{"isomer": "C1CN[C@@H]2CSCC[C@@H]2C1", "relative_enthalpy_kcal_per_mol": 3.3}

C3HFN2O2S (±0.4 kcal/mol)

{"isomer": "O=C(O)c1nnc(F)s1", "relative_enthalpy_kcal_per_mol": 0.0}
{"isomer": "O=[N+]([O-])c1csc(F)n1", "relative_enthalpy_kcal_per_mol": 60.9}
{"isomer": "O=[N+]([O-])c1nc(F)cs1", "relative_enthalpy_kcal_per_mol": 62.2}

C9H14O2 (±0.2 kcal/mol)

{"isomer": "CC[C@@H]1C[C@H]1/C=C/CC(=O)O", "relative_enthalpy_kcal_per_mol": 0.0}
{"isomer": "CC[C@@H]1C[C@H]1/C=C\\CC(=O)O", "relative_enthalpy_kcal_per_mol": 0.4}
{"isomer": "CC[C@@H]1C[C@@H]1/C=C/CC(=O)O", "relative_enthalpy_kcal_per_mol": 0.9}
{"isomer": "CC[C@@H]1C[C@@H]1/C=C\\CC(=O)O", "relative_enthalpy_kcal_per_mol": 2.0}

C4H5FN2O (±0.18 kcal/mol)

{"isomer": "NC(=O)/C=C/C=N/F", "relative_enthalpy_kcal_per_mol": 0.0}
{"isomer": "NC(=O)/C=C\\C=N\\F", "relative_enthalpy_kcal_per_mol": 0.5}
{"isomer": "NC(=O)/C=C/C=N\\F", "relative_enthalpy_kcal_per_mol": 0.8}
{"isomer": "NC(=O)/C=C\\C=N/F", "relative_enthalpy_kcal_per_mol": 1.3}

C9H8F3NOS (±0.7 kcal/mol)

{"isomer": "O=C(NCS)c1cccc(C(F)(F)F)c1", "relative_enthalpy_kcal_per_mol": 0.0}
{"isomer": "O=C(N[C@@H](S)C(F)(F)F)c1ccccc1", "relative_enthalpy_kcal_per_mol": 1.7}
{"isomer": "O=C(Cc1ccncc1)SCC(F)(F)F", "relative_enthalpy_kcal_per_mol": 10.5}
{"isomer": "O=C(c1nc2c(s1)CCCC2)C(F)(F)F", "relative_enthalpy_kcal_per_mol": 13.2}
{"isomer": "Nc1ccc(C(=S)COC(F)(F)F)cc1", "relative_enthalpy_kcal_per_mol": 19.2}
{"isomer": "O/N=C(\\S)Cc1ccc(C(F)(F)F)cc1", "relative_enthalpy_kcal_per_mol": 40.9}

C18H26N2O2S (±0.3 kcal/mol)

{"isomer": "COC(=O)c1cccc(N)c1NC[C@@H]1CCS[C@@H]2CCCC[C@@H]12", "relative_enthalpy_kcal_per_mol": 0.0}
{"isomer": "COC(=O)c1cccc(N)c1NC[C@@H]1CCS[C@@H]2CCCC[C@H]12", "relative_enthalpy_kcal_per_mol": 0.1}
{"isomer": "COC(=O)c1cccc(N)c1NC[C@@H]1CCS[C@H]2CCCC[C@@H]12", "relative_enthalpy_kcal_per_mol": 2.0}
{"isomer": "COC(=O)c1cccc(N)c1NC[C@@H]1CCS[C@H]2CCCC[C@H]12", "relative_enthalpy_kcal_per_mol": 2.7}

C13H13ClN4O3 (±0.9 kcal/mol)

{"isomer": "CC(C)n1cnc(OC(=O)c2ccc(C(N)=O)c(Cl)c2)n1", "relative_enthalpy_kcal_per_mol": 0.0}
{"isomer": "CCOc1cc(NN)ccc1OC(=O)c1cnncc1Cl", "relative_enthalpy_kcal_per_mol": 72.7}

C4H9NO2 (±0.17 kcal/mol)

{"isomer": "OCC[C@@H]1N[C@H]1O", "relative_enthalpy_kcal_per_mol": 0.0}
{"isomer": "OCC[C@@H]1N[C@@H]1O", "relative_enthalpy_kcal_per_mol": 0.4}